Conformers of C=CCC[C@](O)(C#N)SC, computed (gas phase, atoms numbered as in the SMILES, hydrogens last, ±0.004 eV):

conformer	shape	relative energy (eV)
1	C1-C2-C3-C4 -119°; C2-C3-C4-C5 64°; C3-C4-C5-O6 -68°; C4-C5-O6-H18 59°; C4-C5-S9-C10 173°	0.000
2	C1-C2-C3-C4 116°; C2-C3-C4-C5 -62°; C3-C4-C5-O6 71°; C4-C5-O6-H18 -60°; C4-C5-S9-C10 180°	0.011
3	C1-C2-C3-C4 -118°; C2-C3-C4-C5 -177°; C3-C4-C5-O6 56°; C4-C5-O6-H18 72°; C4-C5-S9-C10 173°	0.042
4	C1-C2-C3-C4 -2°; C2-C3-C4-C5 -178°; C3-C4-C5-O6 56°; C4-C5-O6-H18 71°; C4-C5-S9-C10 173°	0.048
5	C1-C2-C3-C4 -117°; C2-C3-C4-C5 -176°; C3-C4-C5-O6 179°; C4-C5-O6-H18 176°; C4-C5-S9-C10 -54°	0.056